Conformers (calculated, gas phase, atoms numbered as in the SMILES, hydrogens last, ±0.4 kJ/mol):

**CC(=O)c1cc(P(C)C)ccc1O**

conformer,shape,relative energy (kJ/mol)
1,C1-C2-C4-C5 0°; C5-C6-P7-C8 -130°; C11-C12-O13-H26 -180°; hydrogen bond O13-H···O3 1.69 Å,0.0
2,C1-C2-C4-C5 0°; C5-C6-P7-C8 50°; C11-C12-O13-H26 180°; hydrogen bond O13-H···O3 1.70 Å,2.3
3,C1-C2-C4-C5 -1°; C5-C6-P7-C8 -3°; C11-C12-O13-H26 180°; hydrogen bond O13-H···O3 1.70 Å,3.2

**CC(=O)c1cc([P@@](CC(=O)O)CN(C)C)c2ccnnc2c1**

conformer,shape,relative energy (kJ/mol)
1,C1-C2-C4-C5 179°; C5-C6-P7-C8 -108°; C6-P7-C8-C9 41°; P7-C8-C9-O10 78°; C8-C9-O11-H29 177°,0.0
2,C1-C2-C4-C5 176°; C5-C6-P7-C8 5°; C6-P7-C8-C9 48°; P7-C8-C9-O10 57°; C8-C9-O11-H29 177°,6.2
3,C1-C2-C4-C5 2°; C5-C6-P7-C8 6°; C6-P7-C8-C9 -79°; P7-C8-C9-O10 107°; C8-C9-O11-H29 178°,7.6
4,C1-C2-C4-C5 180°; C5-C6-P7-C8 -13°; C6-P7-C8-C9 -170°; P7-C8-C9-O10 107°; C8-C9-O11-H29 179°,7.8
5,C1-C2-C4-C5 178°; C5-C6-P7-C8 -58°; C6-P7-C8-C9 -86°; P7-C8-C9-O10 -109°; C8-C9-O11-H29 -179°,9.3

**CC(=O)c1cc(S(C)(=O)=O)cc2ccsc12**

conformer,shape,relative energy (kJ/mol)
1,C1-C2-C4-C5 1°; C5-C6-S7-C8 90°,0.0
2,C1-C2-C4-C5 -166°; C5-C6-S7-C8 -78°,16.5

**CC(=O)c1cc(S(C)(=O)=O)nnc1N(C)C**

conformer,shape,relative energy (kJ/mol)
1,C1-C2-C4-C5 -126°; C5-C6-S7-C8 138°; N12-C13-N14-C15 4°,0.0
2,C1-C2-C4-C5 134°; C5-C6-S7-C8 -139°; N12-C13-N14-C15 136°,1.2
3,C1-C2-C4-C5 -132°; C5-C6-S7-C8 -139°; N12-C13-N14-C15 8°,1.8

**CC(=O)c1cc(S(N)(=O)=O)ccc1OC(F)(F)F**

conformer,shape,relative energy (kJ/mol)
1,C1-C2-C4-C5 153°; C5-C6-S7-N8 89°; C6-S7-N8-H23 -112°; C12-C13-O14-C15 84°; C13-O14-C15-F16 175°,0.0
2,C1-C2-C4-C5 153°; C5-C6-S7-N8 -83°; C6-S7-N8-H23 117°; C12-C13-O14-C15 84°; C13-O14-C15-F16 176°,1.2
3,C1-C2-C4-C5 -155°; C5-C6-S7-N8 -81°; C6-S7-N8-H23 -115°; C12-C13-O14-C15 10°; C13-O14-C15-F16 56°,1.6
4,C1-C2-C4-C5 -47°; C5-C6-S7-N8 -93°; C6-S7-N8-H23 115°; C12-C13-O14-C15 91°; C13-O14-C15-F16 177°,7.1
5,C1-C2-C4-C5 26°; C5-C6-S7-N8 95°; C6-S7-N8-H23 117°; C12-C13-O14-C15 75°; C13-O14-C15-F16 167°,7.1

**CC(=O)c1cc(SC2(C(C)=O)CCNCC2)nc2ccccc12**

conformer,shape,relative energy (kJ/mol)
1,C1-C2-C4-C5 -26°; C5-C6-S7-C8 169°; C6-S7-C8-C9 58°; S7-C8-C9-C10 36°; S7 on C8 axial; C9 on C8 equatorial,0.0
2,C1-C2-C4-C5 135°; C5-C6-S7-C8 -170°; C6-S7-C8-C9 -57°; S7-C8-C9-C10 -36°; S7 on C8 axial; C9 on C8 equatorial,6.8
3,C1-C2-C4-C5 112°; C5-C6-S7-C8 170°; C6-S7-C8-C9 58°; S7-C8-C9-C10 39°; S7 on C8 equatorial; C9 on C8 axial,8.9
4,C1-C2-C4-C5 -21°; C5-C6-S7-C8 74°; C6-S7-C8-C9 -79°; S7-C8-C9-C10 -76°; S7 on C8 axial; C9 on C8 equatorial,11.6
5,C1-C2-C4-C5 -25°; C5-C6-S7-C8 105°; C6-S7-C8-C9 55°; S7-C8-C9-C10 67°; S7 on C8 equatorial; C9 on C8 axial,11.7